**Computed bond dissociation enthalpies (isolated molecules, 298.15 K, ±0.6 kcal/mol)**

COC(=O)c1c[nH]c2cc(N)ccc12

bond	radicals formed	bond dissociation enthalpy (kcal/mol)
C-O	methyl radical, [CH3] + Nc1ccc2c(C([O])=O)c[nH]c2c1	87.2
C-O	methoxy radical, C[O] + Nc1ccc2c([C]=O)c[nH]c2c1	99.2
C-C	CO[C]=O + Nc1ccc2[c]c[nH]c2c1	117.5
C-N	COC(=O)c1c[nH]c2c[c]ccc12 + amino radical, [NH2]	103.5
C-H	[CH2]OC(=O)c1c[nH]c2cc(N)ccc12 + hydrogen atom, [H]	98.7
C-H	COC(=O)c1[c][nH]c2cc(N)ccc12 + hydrogen atom, [H]	120.2
N-H	COC(=O)C1=C[N]c2cc(N)ccc21 + hydrogen atom, [H]	88.4
C-H	COC(=O)c1c[nH]c2[c]c(N)ccc12 + hydrogen atom, [H]	114.5
N-H	COC(=O)c1c[nH]c2cc([NH])ccc12 + hydrogen atom, [H]	88.3
C-H	COC(=O)c1c[nH]c2cc(N)[c]cc12 + hydrogen atom, [H]	113.4
C-H	COC(=O)c1c[nH]c2cc(N)c[c]c12 + hydrogen atom, [H]	114.3

COC(=O)c1c[nH]c2cc(OC(C)=O)ccc12

bond	radicals formed	bond dissociation enthalpy (kcal/mol)
C-O	methyl radical, [CH3] + CC(=O)Oc1ccc2c(C([O])=O)c[nH]c2c1	87.6
C-O	methoxy radical, C[O] + CC(=O)Oc1ccc2c([C]=O)c[nH]c2c1	99.6
C-C	CO[C]=O + CC(=O)Oc1ccc2[c]c[nH]c2c1	117.4
C-O	COC(=O)c1c[nH]c2c[c]ccc12 + CC([O])=O	100.0
C-O	COC(=O)c1c[nH]c2cc([O])ccc12 + acetyl radical, C[C]=O	72.9
C-C	COC(=O)c1c[nH]c2cc(O[C]=O)ccc12 + methyl radical, [CH3]	93.0
C-H	[CH2]OC(=O)c1c[nH]c2cc(OC(C)=O)ccc12 + hydrogen atom, [H]	98.9
C-H	COC(=O)c1[c][nH]c2cc(OC(C)=O)ccc12 + hydrogen atom, [H]	120.3
N-H	COC(=O)C1=C[N]c2cc(OC(C)=O)ccc21 + hydrogen atom, [H]	93.6
C-H	COC(=O)c1c[nH]c2[c]c(OC(C)=O)ccc12 + hydrogen atom, [H]	113.9
C-H	[CH2]C(=O)Oc1ccc2c(C(=O)OC)c[nH]c2c1 + hydrogen atom, [H]	98.4
C-H	COC(=O)c1c[nH]c2cc(OC(C)=O)[c]cc12 + hydrogen atom, [H]	114.9
C-H	COC(=O)c1c[nH]c2cc(OC(C)=O)c[c]c12 + hydrogen atom, [H]	114.7

COC(=O)c1c[nH]c2cc(S)ccc12

bond	radicals formed	bond dissociation enthalpy (kcal/mol)
C-O	methyl radical, [CH3] + [O]C(=O)c1c[nH]c2cc(S)ccc12	87.7
C-O	methoxy radical, C[O] + O=[C]c1c[nH]c2cc(S)ccc12	99.7
C-C	CO[C]=O + Sc1ccc2[c]c[nH]c2c1	117.3
C-S	COC(=O)c1c[nH]c2c[c]ccc12 + sulfanyl radical, [SH]	87.8
C-H	[CH2]OC(=O)c1c[nH]c2cc(S)ccc12 + hydrogen atom, [H]	99.1
C-H	COC(=O)c1[c][nH]c2cc(S)ccc12 + hydrogen atom, [H]	120.3
N-H	COC(=O)C1=C[N]c2cc(S)ccc21 + hydrogen atom, [H]	92.0
C-H	COC(=O)c1c[nH]c2[c]c(S)ccc12 + hydrogen atom, [H]	114.3
S-H	COC(=O)c1c[nH]c2cc([S])ccc12 + hydrogen atom, [H]	78.4
C-H	COC(=O)c1c[nH]c2cc(S)[c]cc12 + hydrogen atom, [H]	113.1
C-H	COC(=O)c1c[nH]c2cc(S)c[c]c12 + hydrogen atom, [H]	114.4

COC(=O)c1c[nH]c2cc(SC)ccc12

bond	radicals formed	bond dissociation enthalpy (kcal/mol)
C-O	methyl radical, [CH3] + CSc1ccc2c(C([O])=O)c[nH]c2c1	87.3
C-O	methoxy radical, C[O] + CSc1ccc2c([C]=O)c[nH]c2c1	99.7
C-C	CO[C]=O + CSc1ccc2[c]c[nH]c2c1	117.1
C-S	COC(=O)c1c[nH]c2c[c]ccc12 + C[S]	86.2
C-S	COC(=O)c1c[nH]c2cc([S])ccc12 + methyl radical, [CH3]	65.1
C-H	[CH2]OC(=O)c1c[nH]c2cc(SC)ccc12 + hydrogen atom, [H]	99.0
C-H	COC(=O)c1[c][nH]c2cc(SC)ccc12 + hydrogen atom, [H]	120.4
N-H	COC(=O)C1=C[N]c2cc(SC)ccc21 + hydrogen atom, [H]	91.1
C-H	COC(=O)c1c[nH]c2[c]c(SC)ccc12 + hydrogen atom, [H]	113.3
C-H	[CH2]Sc1ccc2c(C(=O)OC)c[nH]c2c1 + hydrogen atom, [H]	93.5
C-H	COC(=O)c1c[nH]c2cc(SC)[c]cc12 + hydrogen atom, [H]	112.4
C-H	COC(=O)c1c[nH]c2cc(SC)c[c]c12 + hydrogen atom, [H]	114.1

COC(=O)c1c[nH]c2cc([N+](=O)[O-])ccc12

bond	radicals formed	bond dissociation enthalpy (kcal/mol)
C-O	methyl radical, [CH3] + [O]C(=O)c1c[nH]c2cc([N+](=O)[O-])ccc12	88.6
C-O	methoxy radical, C[O] + O=[C]c1c[nH]c2cc([N+](=O)[O-])ccc12	100.4
C-C	CO[C]=O + O=[N+]([O-])c1ccc2[c]c[nH]c2c1	117.1
C-H	[CH2]OC(=O)c1c[nH]c2cc([N+](=O)[O-])ccc12 + hydrogen atom, [H]	99.2
C-H	COC(=O)c1[c][nH]c2cc([N+](=O)[O-])ccc12 + hydrogen atom, [H]	120.6
N-H	COC(=O)C1=C[N]c2cc([N+](=O)[O-])ccc21 + hydrogen atom, [H]	96.7
C-H	COC(=O)c1c[nH]c2[c]c([N+](=O)[O-])ccc12 + hydrogen atom, [H]	116.5
C-H	COC(=O)c1c[nH]c2cc([N+](=O)[O-])[c]cc12 + hydrogen atom, [H]	115.6
C-H	COC(=O)c1c[nH]c2cc([N+](=O)[O-])c[c]c12 + hydrogen atom, [H]	115.1
C-N	COC(=O)c1c[nH]c2c[c]ccc12 + O=[N+][O-]	74.8

COC(=O)c1ccc2c(Br)c[nH]c2c1

bond	radicals formed	bond dissociation enthalpy (kcal/mol)
C-O	methyl radical, [CH3] + [O]C(=O)c1ccc2c(Br)c[nH]c2c1	87.3
C-O	methoxy radical, C[O] + O=[C]c1ccc2c(Br)c[nH]c2c1	100.3
C-C	CO[C]=O + Brc1c[nH]c2c[c]ccc12	109.0
C-Br	COC(=O)c1ccc2[c]c[nH]c2c1 + bromine atom, [Br]	87.7
C-H	[CH2]OC(=O)c1ccc2c(Br)c[nH]c2c1 + hydrogen atom, [H]	99.1
C-H	COC(=O)c1[c]cc2c(Br)c[nH]c2c1 + hydrogen atom, [H]	114.2
C-H	COC(=O)c1c[c]c2c(Br)c[nH]c2c1 + hydrogen atom, [H]	114.4
C-H	COC(=O)c1ccc2c(Br)[c][nH]c2c1 + hydrogen atom, [H]	120.8
N-H	COC(=O)c1ccc2c(c1)[N]C=C2Br + hydrogen atom, [H]	90.3
C-H	COC(=O)c1[c]c2[nH]cc(Br)c2cc1 + hydrogen atom, [H]	114.8

COC(=O)c1ccc2c(C(=O)OC)c[nH]c2c1

bond	radicals formed	bond dissociation enthalpy (kcal/mol)
C-O	methyl radical, [CH3] + COC(=O)c1c[nH]c2cc(C([O])=O)ccc12	87.2
C-O	methoxy radical, C[O] + COC(=O)c1c[nH]c2cc([C]=O)ccc12	100.3
C-C	CO[C]=O + COC(=O)c1c[nH]c2c[c]ccc12	109.0
C-C	COC(=O)c1ccc2[c]c[nH]c2c1 + CO[C]=O	117.2
C-O	COC(=O)c1ccc2c([C]=O)c[nH]c2c1 + methoxy radical, C[O]	99.8
C-O	COC(=O)c1ccc2c(C([O])=O)c[nH]c2c1 + methyl radical, [CH3]	87.8
C-H	[CH2]OC(=O)c1ccc2c(C(=O)OC)c[nH]c2c1 + hydrogen atom, [H]	99.0
C-H	COC(=O)c1[c]cc2c(C(=O)OC)c[nH]c2c1 + hydrogen atom, [H]	113.9
C-H	COC(=O)c1c[c]c2c(C(=O)OC)c[nH]c2c1 + hydrogen atom, [H]	114.6
C-H	[CH2]OC(=O)c1c[nH]c2cc(C(=O)OC)ccc12 + hydrogen atom, [H]	98.9
C-H	COC(=O)c1ccc2c(C(=O)OC)[c][nH]c2c1 + hydrogen atom, [H]	120.2
N-H	COC(=O)C1=C[N]c2cc(C(=O)OC)ccc21 + hydrogen atom, [H]	95.5
C-H	COC(=O)c1[c]c2[nH]cc(C(=O)OC)c2cc1 + hydrogen atom, [H]	114.9

COC(=O)c1ccc2c(C(C)(C)C)c[nH]c2c1

bond	radicals formed	bond dissociation enthalpy (kcal/mol)
C-O	methyl radical, [CH3] + CC(C)(C)c1c[nH]c2cc(C([O])=O)ccc12	86.7
C-O	methoxy radical, C[O] + CC(C)(C)c1c[nH]c2cc([C]=O)ccc12	99.9
C-C	CO[C]=O + CC(C)(C)c1c[nH]c2c[c]ccc12	109.3
C-C	COC(=O)c1ccc2[c]c[nH]c2c1 + tert-butyl radical, C[C](C)C	106.8
C-C	COC(=O)c1ccc2c([C](C)C)c[nH]c2c1 + methyl radical, [CH3]	77.3
C-H	[CH2]OC(=O)c1ccc2c(C(C)(C)C)c[nH]c2c1 + hydrogen atom, [H]	98.9
C-H	COC(=O)c1[c]cc2c(C(C)(C)C)c[nH]c2c1 + hydrogen atom, [H]	113.9
C-H	COC(=O)c1c[c]c2c(C(C)(C)C)c[nH]c2c1 + hydrogen atom, [H]	112.1
C-H	[CH2]C(C)(C)c1c[nH]c2cc(C(=O)OC)ccc12 + hydrogen atom, [H]	101.9
C-H	COC(=O)c1ccc2c(C(C)(C)C)[c][nH]c2c1 + hydrogen atom, [H]	118.6
N-H	COC(=O)c1ccc2c(c1)[N]C=C2C(C)(C)C + hydrogen atom, [H]	91.4
C-H	COC(=O)c1[c]c2[nH]cc(C(C)(C)C)c2cc1 + hydrogen atom, [H]	114.4